A molecule relaxed and distorted: calculated positions (Å); atoms in the order of the SMILES, hydrogens last

**NCCS(=O)(=O)O**

1.278 eV higher:
atom  x (Å)   y (Å)   z (Å)
N1    -0.838  -1.374  -0.039
C2    0.354   -0.720  -0.780
C3    0.300   0.766   -0.754
S4    0.374   1.335   0.996
O5    1.538   0.615   1.504
O6    0.251   2.672   1.045
O7    -0.839  0.657   1.620
H8    -1.629  -1.491  -0.532
H9    -0.553  -2.379  0.174
H10   0.244   -1.089  -1.863
H11   1.274   -1.111  -0.399
H12   -0.700  1.106   -1.042
H13   1.070   1.165   -1.235
H14   -1.068  -0.179  1.300

Relaxed:
atom  x (Å)   y (Å)   z (Å)
N1    -0.769  -1.408  -0.019
C2    0.312   -0.782  -0.799
C3    0.244   0.737   -0.703
S4    0.421   1.287   0.977
O5    1.559   0.615   1.515
O6    0.329   2.703   1.031
O7    -0.887  0.714   1.616
H8    -1.629  -1.426  -0.550
H9    -0.536  -2.367  0.198
H10   0.286   -1.071  -1.850
H11   1.259   -1.109  -0.378
H12   -0.695  1.143   -1.078
H13   1.069   1.192   -1.250
H14   -0.961  -0.226  1.288